Electron affinities of radicals (computed, gas phase, 298.15 K, ±2 kJ/mol):

{"radical": "C=Cc1cccc(C=CC[NH])c1", "anion": "C=Cc1cccc(C=CC[NH-])c1", "electron_affinity_kj_per_mol": 115.7}
{"radical": "C=Cc1cccc([CH]C#N)c1", "anion": "C=Cc1cccc([CH-]C#N)c1", "electron_affinity_kj_per_mol": 197.0}
{"radical": "C=Cc1cccc(C=C[CH]C#N)c1", "anion": "C=Cc1cccc(C=C[CH-]C#N)c1", "electron_affinity_kj_per_mol": 199.1}